# Electron affinities of radicals, computed (isolated molecules, 298.15 K, ±2 kJ/mol)

radical                    anion                       electron affinity (kJ/mol)
CC(C)(C)C(O)=CC(=O)[CH]CN  CC(C)(C)C(O)=CC(=O)[CH-]CN  226
CC(C)(C)C([O])=CC(=O)CCN   CC(C)(C)C([O-])=CC(=O)CCN   299